A molecule relaxed and distorted, calculated positions (Å). Atoms in the order of the SMILES, hydrogens last

## C=CCC(=O)NCc1ccco1

Relaxed:
Positions:
C1 -2.528 1.699 -1.547
C2 -1.226 1.745 -1.830
C3 -0.249 2.645 -1.142
C4 0.763 1.928 -0.257
O5 1.885 2.367 -0.075
N6 0.312 0.793 0.328
C7 1.142 0.028 1.237
C8 0.879 -1.424 1.105
C9 1.634 -2.487 0.738
C10 0.780 -3.636 0.807
C11 -0.430 -3.178 1.206
O12 -0.392 -1.830 1.398
H13 -3.193 1.023 -2.067
H14 -2.962 2.345 -0.796
H15 -0.824 1.085 -2.590
H16 0.337 3.217 -1.859
H17 -0.779 3.360 -0.508
H18 -0.633 0.495 0.156
H19 2.180 0.239 0.991
H20 0.975 0.349 2.269
H21 2.670 -2.454 0.448
H22 1.033 -4.658 0.589
H23 -1.375 -3.652 1.396

6.5 kcal/mol higher:
Positions:
C1 -2.582 1.644 -1.589
C2 -1.226 1.745 -1.830
C3 -0.249 2.645 -1.142
C4 0.763 1.928 -0.257
O5 1.885 2.367 -0.075
N6 0.312 0.793 0.328
C7 1.142 0.028 1.237
C8 0.879 -1.424 1.105
C9 1.634 -2.487 0.738
C10 0.780 -3.636 0.807
C11 -0.430 -3.178 1.206
O12 -0.392 -1.830 1.398
H13 -3.193 1.023 -2.067
H14 -2.962 2.345 -0.796
H15 -0.824 1.085 -2.590
H16 0.337 3.217 -1.859
H17 -0.779 3.360 -0.508
H18 -0.633 0.495 0.156
H19 2.180 0.239 0.991
H20 0.975 0.349 2.269
H21 2.670 -2.454 0.448
H22 1.033 -4.658 0.589
H23 -1.375 -3.652 1.396